Geometry (calculated, isolated molecules, Å, at the energy minimum)

34
C10H19N3O2
H 0.09 -1.78 -2.15
O -0.20 2.43 -2.24
H 0.99 2.53 0.48
C 0.55 1.48 -2.31
C 1.06 1.12 2.16
H 1.45 2.21 -3.77
N 0.71 -1.55 0.85
C 0.49 0.24 -1.46
C -0.18 0.22 2.27
H -0.86 1.26 -0.15
H 2.28 0.27 3.56
N 2.32 0.51 2.58
H 2.12 1.21 0.29
H -2.42 -0.18 0.79
H -2.37 -1.50 -2.48
C -1.82 -0.97 -1.71
C 1.13 1.47 0.66
N -1.87 -1.78 -0.50
H -1.96 -1.70 1.57
H -2.74 -2.29 -0.47
H -0.41 -0.54 -3.27
H 2.44 -0.36 2.06
H 1.50 -0.16 -1.40
H -0.13 -0.47 3.12
H 0.93 2.02 2.77
O 1.52 1.41 -3.24
C 0.04 0.64 -0.05
C -1.73 -1.03 0.74
C -0.31 -0.50 0.93
H -2.30 0.01 -1.58
H 0.48 -2.16 0.07
C -0.38 -0.80 -2.21
H 0.64 -2.14 1.68
H -1.07 0.85 2.41

Structure: N[C@H]1C[C@H]2[C@H](C(=O)O)CCNC[C@]2(N)C1

34
C10H19N3O2
H 1.36 -0.90 -1.44
H -2.08 1.26 -1.53
H -2.45 -0.25 1.05
H 0.06 -2.06 -0.38
H 0.02 -0.44 3.92
N 1.31 0.18 2.45
H -0.30 2.08 -2.80
H -1.01 1.39 0.52
C -1.48 -0.66 0.78
C 0.79 0.48 -0.05
H 2.28 -0.94 -0.09
C -0.75 0.46 0.01
O -0.78 -2.55 -0.57
H 1.02 1.96 1.46
H -1.49 -0.35 -1.89
H 0.82 2.52 -0.76
C -0.01 1.19 -2.24
H -0.18 -0.23 -3.72
H 2.51 1.12 1.06
H -0.09 -1.94 1.84
C 1.02 1.52 -1.16
C 1.44 0.98 1.25
C -1.21 0.61 -1.46
H 1.82 -0.69 2.36
H -0.59 0.85 2.91
O -2.95 -2.24 -0.26
N 0.54 0.15 -3.12
N 1.33 -0.85 -0.42
C -0.80 -1.15 2.07
H 1.25 0.55 -3.73
C -1.82 -1.88 -0.07
C -0.04 -0.10 2.89
H -1.57 -1.60 2.70
H 2.05 1.51 -1.54

Structure: N[C@H]1C[C@H]2[C@@H](C(=O)O)CCNC[C@]2(N)C1

34
C10H19N3O2
H -2.83 1.05 -2.17
H 0.17 -1.54 4.48
N 1.82 1.86 -0.12
H -1.72 -0.38 -0.43
H 0.10 2.45 -2.02
H 0.28 -2.87 1.50
C -1.54 1.72 -0.75
H 1.38 2.70 0.26
H -2.22 0.57 1.00
H 1.53 -0.67 1.49
H -1.46 2.63 -0.14
H -0.47 0.81 -2.35
C 1.54 -0.21 -1.26
H -1.00 -2.10 0.58
H 2.39 2.17 -0.90
C -1.51 0.51 0.17
H 1.89 -2.58 -0.23
H 0.03 1.34 1.36
C -0.06 0.51 0.65
N 0.71 -1.38 -1.52
C 0.44 -0.73 1.41
H -3.54 2.01 -1.07
C 0.79 0.93 -0.58
N -2.70 1.89 -1.62
C 0.07 -2.08 0.78
H 2.41 -0.47 -0.65
C -0.26 1.53 -1.56
H 0.45 -3.34 -0.90
H 0.96 -1.78 -2.41
C -0.07 -0.70 2.83
O 0.56 -1.62 3.60
O -0.92 0.03 3.28
H 1.92 0.17 -2.22
C 0.84 -2.41 -0.49

Structure: N[C@H]1C[C@H]2[C@@H](C(=O)O)CCNC[C@@]2(N)C1

30
C13H13NO3
C 0.13 0.96 -4.58
C -0.98 0.01 -1.17
C 1.25 1.12 -2.41
C -1.32 1.83 1.79
C 1.72 -1.85 1.12
C 0.32 -1.35 1.42
H -2.90 1.48 3.18
H -1.85 -0.41 -0.68
H 2.94 -3.60 1.03
H -3.42 1.90 1.56
H -2.75 3.16 2.61
O -1.12 0.49 1.66
C 1.24 0.92 -1.03
H 1.37 -3.84 1.86
O 2.65 -1.09 0.97
C 0.13 0.37 -0.41
H 1.43 -3.69 0.11
O -0.49 2.65 1.49
H 2.11 1.55 -2.90
C 0.13 0.76 -3.16
C -0.99 0.21 -2.54
N 0.13 1.12 -5.73
H 2.11 1.20 -0.44
C -2.69 2.12 2.33
H -0.41 -1.96 0.90
C 1.88 -3.34 1.03
H 0.15 -1.49 2.49
H -1.85 -0.06 -3.13
C 0.14 0.12 1.08
H 0.93 0.71 1.54

Structure: CC(=O)C[C@H](OC(C)=O)c1ccc(C#N)cc1